# Computed electron affinities of radicals (gas phase, 298.15 K, machine-learned potential, ±2 kJ/mol)

radical: anion, electron affinity (kJ/mol)
- COC([O])(CC1CO1)c1ccc(N)cc1: COC([O-])(CC1CO1)c1ccc(N)cc1, 278
- COC(O)(CC1CO1)c1ccc([NH])cc1: COC(O)(CC1CO1)c1ccc([NH-])cc1, 179
- [C]#CN1CCC(C)C1: [C-]#CN1CCC(C)C1, 178
- CC(C)c1cccc(O[CH]C=O)c1: CC(C)c1cccc(O[CH-]C=O)c1, 189
- N#CC(=O)[CH]OC(F)(F)F: N#CC(=O)[CH-]OC(F)(F)F, 305
- [C]#CCCC(=O)ON=CC1CC1: [C-]#CCCC(=O)ON=CC1CC1, 287
- C#CC[CH]C(=O)ON=CC1CC1: C#CC[CH-]C(=O)ON=CC1CC1, 187
- [C]#CC1CCN(S(C)(=O)=O)CC1: [C-]#CC1CCN(S(C)(=O)=O)CC1, 330
- C#CC1CCN(S([CH2])(=O)=O)CC1: C#CC1CCN(S([CH2-])(=O)=O)CC1, 223
- [NH]C1=CC2C=CCC1C2: [NH-]C1=CC2C=CCC1C2, 105
- CCN1CCC[CH]C1=O: CCN1CCC[CH-]C1=O, 127
- [CH2]C(=O)NC(C)CCN: [CH2-]C(=O)NC(C)CCN, 141
- CC(=O)[N]C(C)CCN: CC(=O)[N-]C(C)CCN, 277